Geometry, computed (gas phase, Å, at the energy minimum)

FC(F)(F)c1ccc(-c2cc(CCl)[nH]n2)cc1, C11H8ClF3N2:

25
FC(F)(F)c1ccc(-c2cc(CCl)[nH]n2)cc1
N 1.06 -2.01 0.18
H -1.42 -1.86 0.53
C -4.18 1.88 0.52
F -4.08 3.15 0.93
H 2.39 0.89 -0.70
H -3.61 -0.75 0.80
H 0.39 1.94 -0.26
C -1.51 -0.79 0.41
C 4.48 -1.25 -0.85
Cl 5.43 -2.33 0.22
C -2.74 -0.16 0.56
C -0.48 1.34 -0.04
C -2.84 1.22 0.41
C -1.71 1.97 0.11
F -4.99 1.24 1.37
H -1.79 3.04 0.00
F -4.81 1.91 -0.67
C 0.93 -0.70 -0.05
H 2.71 -3.20 0.09
C -0.36 -0.04 0.11
C 2.17 -0.13 -0.45
N 2.35 -2.28 -0.09
C 3.06 -1.19 -0.45
H 4.93 -0.26 -0.80
H 4.60 -1.64 -1.86

Rotational constants (GHz): 1.896, 0.127, 0.122

FC(F)(F)c1ccc(-c2ccn[nH]2)cc1, C10H7F3N2:

22
FC(F)(F)c1ccc(-c2ccn[nH]2)cc1
C -0.99 -1.19 1.19
H -1.98 -3.00 3.72
N -2.13 -1.84 0.82
F 2.02 3.55 -1.83
C 1.18 1.61 -0.04
F 3.16 1.85 -2.51
N -2.65 -2.61 1.79
C 0.48 0.76 0.81
C 1.91 2.31 -2.32
H 0.36 0.21 -3.01
C 1.13 1.41 -1.41
F 1.35 2.41 -3.53
C -0.26 -0.30 0.29
H -2.64 -1.73 -0.04
H 0.09 -1.30 3.11
H 1.75 2.44 0.37
H 0.50 0.93 1.87
C -0.75 -1.58 2.49
H -0.84 -1.33 -1.51
C 0.39 0.36 -1.94
C -1.80 -2.46 2.81
C -0.30 -0.49 -1.10

Rotational constants (GHz): 2.208, 0.249, 0.235

FC(F)c1cc(C2CCC2)n[nH]1, C8H10F2N2:

22
FC(F)c1cc(C2CCC2)n[nH]1
H 0.07 2.75 2.93
N -2.06 1.19 0.91
H -2.95 1.59 1.12
C -0.61 0.08 -0.18
H 1.07 0.16 -2.95
H 1.26 -2.35 -2.94
C -0.90 1.37 1.59
C -0.06 -0.80 -1.24
H 0.14 -3.02 -0.79
H 1.10 0.57 1.18
H 1.86 0.21 -1.37
F -0.93 1.36 3.93
H 1.23 -1.94 0.10
N -1.90 0.41 -0.17
C -0.84 2.17 2.84
C 0.06 0.66 0.91
H 2.69 -2.08 -1.92
F -1.91 3.01 2.89
C 0.70 -2.09 -0.84
C 1.21 -0.37 -2.01
C 1.64 -1.85 -2.04
H -0.86 -1.05 -1.94

Rotational constants (GHz): 2.608, 0.420, 0.396

FC(F)c1cc(Cl)n[nH]1, C4H3ClF2N2:

12
FC(F)c1cc(Cl)n[nH]1
H 1.27 1.52 0.76
N 1.19 -1.29 -0.97
Cl 3.54 -0.17 -0.56
F -1.82 0.12 1.80
C -0.26 0.08 0.05
F -2.55 -0.04 -0.25
C -1.59 0.53 0.52
C 1.00 0.63 0.24
H -0.81 -1.67 -0.99
H -1.72 1.61 0.49
N -0.09 -1.05 -0.66
C 1.84 -0.28 -0.42

Rotational constants (GHz): 4.350, 0.660, 0.605